Enthalpies of homolysis of C=CC([SiH3])S(C)=O (calculated, gas phase, 298.15 K, machine-learned potential, ±0.4 kcal/mol)

{"bond": "C-C", "radicals_formed": "vinyl radical ([CH]=C) + CS(=O)[CH][SiH3]", "enthalpy_of_homolysis_kcal_per_mol": 95.2}
{"bond": "C-Si", "radicals_formed": "C=C[CH]S(C)=O + [SiH3]", "enthalpy_of_homolysis_kcal_per_mol": 71.3}
{"bond": "C-S", "radicals_formed": "C=C[CH][SiH3] + C[S]=O", "enthalpy_of_homolysis_kcal_per_mol": 38.5}
{"bond": "C-S", "radicals_formed": "C=CC([SiH3])[S]=O + methyl radical ([CH3])", "enthalpy_of_homolysis_kcal_per_mol": 54.4}
{"bond": "C-H", "radicals_formed": "[CH]=CC([SiH3])S(C)=O + hydrogen atom ([H])", "enthalpy_of_homolysis_kcal_per_mol": 111.2}
{"bond": "C-H", "radicals_formed": "C=[C]C([SiH3])S(C)=O + hydrogen atom ([H])", "enthalpy_of_homolysis_kcal_per_mol": 106.6}
{"bond": "C-H", "radicals_formed": "C=C[C]([SiH3])S(C)=O + hydrogen atom ([H])", "enthalpy_of_homolysis_kcal_per_mol": 82.9}
{"bond": "Si-H", "radicals_formed": "C=CC([SiH2])S(C)=O + hydrogen atom ([H])", "enthalpy_of_homolysis_kcal_per_mol": 92.5}
{"bond": "C-H", "radicals_formed": "[CH2]S(=O)C([SiH3])C=C + hydrogen atom ([H])", "enthalpy_of_homolysis_kcal_per_mol": 101.1}